**Conformers of COc1ccc([C@H](O)CC(=O)CC2CCC2)cc1, calculated (gas phase, atoms numbered as in the SMILES, hydrogens last, ±0.4 kJ/mol)**

{"conformer": "1", "shape": "C1-O2-C3-C4 0°; C5-C6-C7-O8 19°; C6-C7-O8-H25 178°; C6-C7-C9-C10 -177°; C7-C9-C10-O11 -13°; hydrogen bond O8-H···O11 2.03 Å", "delta_e_kj_per_mol": 0.0}
{"conformer": "2", "shape": "C1-O2-C3-C4 180°; C5-C6-C7-O8 -162°; C6-C7-O8-H25 175°; C6-C7-C9-C10 -177°; C7-C9-C10-O11 -5°; hydrogen bond O8-H···O11 2.09 Å", "delta_e_kj_per_mol": 0.8}
{"conformer": "3", "shape": "C1-O2-C3-C4 179°; C5-C6-C7-O8 -162°; C6-C7-O8-H25 180°; C6-C7-C9-C10 -177°; C7-C9-C10-O11 -15°; hydrogen bond O8-H···O11 2.02 Å", "delta_e_kj_per_mol": 4.0}
{"conformer": "4", "shape": "C1-O2-C3-C4 0°; C5-C6-C7-O8 -144°; C6-C7-O8-H25 175°; C6-C7-C9-C10 -179°; C7-C9-C10-O11 -2°; hydrogen bond O8-H···O11 2.10 Å", "delta_e_kj_per_mol": 4.9}
{"conformer": "5", "shape": "C1-O2-C3-C4 1°; C5-C6-C7-O8 -164°; C6-C7-O8-H25 -83°; C6-C7-C9-C10 61°; C7-C9-C10-O11 50°; hydrogen bond O8-H···O11 1.95 Å", "delta_e_kj_per_mol": 7.0}